Conformers (calculated, isolated molecules, atoms numbered as in the SMILES, hydrogens last, machine-learned potential, ±0.1 kcal/mol)

C1CN[C@H]2COC[C@@H]3CCSC[C@]32SC1

conformer: shape, ΔE (kcal/mol)
1: differs in other angles, 0.00
2: differs in other angles, 1.75
3: differs in other angles, 2.13
4: differs in other angles, 3.20
5: differs in other angles, 4.61

C1CN[C@H]2COC[C@@H]3CCSC[C@@]32SC1

1: differs in other angles, 0.00
2: differs in other angles, 0.01
3: differs in other angles, 0.68
4: differs in other angles, 1.66
5: differs in other angles, 4.61

C1CN[C@H]2COCN[C@H]2C1

1: C5 on C4 axial; N8 on C9 equatorial; N3 on C4 equatorial; C10 on C9 axial, 0.00
2: C5 on C4 equatorial; N8 on C9 axial; N3 on C4 axial; C10 on C9 equatorial, 3.08
3: differs in other angles, 4.30
4: differs in other angles, 7.04